**Computed bond dissociation enthalpy by substituent (isolated molecules, 298.15 K, from a machine-learned potential, ±0.02 eV)**

substituent	molecule	product	bond dissociation enthalpy (eV)
methoxy	C=CC(CO)COC	C=CC([CH]OC)CO + [H]	4.154
2-hydroxyethyl	C=CC(CO)CCCO	C=CC([CH]CCO)CO + [H]	4.253
methyl	C=CC(CC)CO	C=CC([CH]C)CO + [H]	4.304
methylsulfonyl	C=CC(CO)CS(C)(=O)=O	C=CC([CH]S(C)(=O)=O)CO + [H]	4.327
allyl	C=CCCC(C=C)CO	C=CC[CH]C(C=C)CO + [H]	4.328
H	C=CC(C)CO	[CH2]C(C=C)CO + [H]	4.427

substituent	molecule	product	bond dissociation enthalpy (eV)
formyl	O=CCNS(=O)(=O)c1cccc(O)c1	[CH2]C=O + [NH]S(=O)(=O)c1cccc(O)c1	3.658
dimethylamino	CN(C)CNS(=O)(=O)c1cccc(O)c1	[CH2]N(C)C + [NH]S(=O)(=O)c1cccc(O)c1	3.747
amino	NCNS(=O)(=O)c1cccc(O)c1	[CH2]N + [NH]S(=O)(=O)c1cccc(O)c1	3.777
methoxycarbonyl	COC(=O)CNS(=O)(=O)c1cccc(O)c1	[CH2]C(=O)OC + [NH]S(=O)(=O)c1cccc(O)c1	3.848
carbamoyl	NC(=O)CNS(=O)(=O)c1cccc(O)c1	[CH2]C(N)=O + [NH]S(=O)(=O)c1cccc(O)c1	3.863
acetamido	CC(=O)NCNS(=O)(=O)c1cccc(O)c1	[CH2]NC(C)=O + [NH]S(=O)(=O)c1cccc(O)c1	3.923
methyl	CCNS(=O)(=O)c1cccc(O)c1	[CH2]C + [NH]S(=O)(=O)c1cccc(O)c1	3.987
ethyl	CCCNS(=O)(=O)c1cccc(O)c1	[CH2]CC + [NH]S(=O)(=O)c1cccc(O)c1	4.005
tert-butyl	CC(C)(C)CNS(=O)(=O)c1cccc(O)c1	[CH2]C(C)(C)C + [NH]S(=O)(=O)c1cccc(O)c1	4.058
hydroxymethyl	O=S(=O)(NCCO)c1cccc(O)c1	[NH]S(=O)(=O)c1cccc(O)c1 + [CH2]CO	4.095
hydroxy	O=S(=O)(NCO)c1cccc(O)c1	[NH]S(=O)(=O)c1cccc(O)c1 + [CH2]O	4.097
fluoro	O=S(=O)(NCF)c1cccc(O)c1	[NH]S(=O)(=O)c1cccc(O)c1 + [CH2]F	4.233

substituent	molecule	product	bond dissociation enthalpy (eV)
aminomethyl	CNCCN	[CH2]NCCN + [H]	3.972
acetyl	CNCC(C)=O	[CH2]NCC(C)=O + [H]	3.994
hydroxy	CNCO	[CH2]NCO + [H]	3.996
formyl	CNCC=O	[CH2]NCC=O + [H]	4.000
dimethylamino	CNCN(C)C	[CH2]NCN(C)C + [H]	4.012
amino	CNCN	[CH2]NCN + [H]	4.015
mercapto	CNCS	[CH2]NCS + [H]	4.026
carboxy	CNCC(=O)O	[CH2]NCC(=O)O + [H]	4.027
methoxycarbonyl	CNCC(=O)OC	[CH2]NCC(=O)OC + [H]	4.029
methylthio	CNCSC	[CH2]NCSC + [H]	4.052
ethynyl	C#CCNC	C#CCN[CH2] + [H]	4.069
bromo	CNCBr	[CH2]NCBr + [H]	4.102